**Computed reaction energies (gas phase, 298.15 K, ±0.8 kcal/mol)**

reaction: type, ΔH (kcal/mol), ΔG (kcal/mol)
Cc1ccc2cccc([N+](=O)[O-])c2c1 + ClCl (chlorine) = O=[N+]([O-])c1cccc2ccc(CCl)cc12 + Cl (hydrogen chloride): chlorination of a saturated carbon, -26.6, -25.8
Cc1ccc2cccc([N+](=O)[O-])c2c1 + ClCl (chlorine) = Cc1ccc2cc(Cl)cc([N+](=O)[O-])c2c1 + Cl (hydrogen chloride): chlorination of the aromatic ring, -28.0, -27.6